# Reaction enthalpies from bond strengths (computed, isolated molecules, 298.15 K, bond dissociation enthalpies in kcal/mol, ±0.5 kcal/mol)

N#CCC=CCF + hydrogen chloride (Cl) → N#CCCl + C=CCF: ΔH 15.1 kcal/mol
  broken: C-C in N#CCC=CCF 94.9, Cl-H in hydrogen chloride (Cl) 103.0
  formed: C-Cl in N#CCCl 71.1, C-H in C=CCF 111.7